Distorted molecules: calculated positions (pm) and forces (nN, ±0.014); atoms in the order of the SMILES, hydrogens last

C=CC(=C)Br:

Energy above the relaxed shape: 135 zJ

atom x y z Fx Fy Fz
C1 -2.9 -154.1 -99.2 -0.817 4.166 -0.119
C2 30.1 -72.5 6.2 -9.126 3.702 -12.572
C3 -15.4 70.0 10.8 -0.153 -2.942 0.124
C4 10.4 141.8 118.6 -0.237 5.261 -0.226
Br5 -127.2 141.7 -128.8 0.823 -0.615 0.918
H6 38.6 -249.1 -106.4 0.887 -2.538 0.124
H7 -61.5 -120.5 -190.3 1.010 -0.451 2.536
H8 92.0 -103.4 70.3 7.207 -3.423 8.436
H9 81.4 109.2 193.4 -0.438 -0.271 0.134
H10 -22.6 251.6 117.6 0.844 -2.890 0.644

C=C[C@H](Cc1ccccc1)O/C=C/S:

Energy above the relaxed shape: 1825 zJ

atom x y z Fx Fy Fz
C1 104.2 -144.5 -99.6 -14.726 -17.837 -10.099
C2 144.9 -61.5 -22.8 9.154 13.652 6.288
C3 85.1 26.6 82.8 -3.943 -3.458 6.175
C4 23.9 167.3 39.6 3.065 -6.628 -0.447
C5 -58.6 127.6 -68.9 -17.943 -0.648 0.144
C6 -73.9 155.0 -209.6 4.709 -0.607 3.447
C7 -188.1 139.9 -292.1 -1.259 -4.360 9.692
C8 -316.4 75.9 -230.1 8.889 6.857 -17.920
C9 -314.8 84.9 -104.9 -5.941 -6.110 14.753
C10 -214.2 88.5 -5.3 4.453 3.540 -3.946
O11 175.1 54.0 194.1 0.816 -3.524 0.291
C12 225.5 -67.2 280.0 1.788 21.036 -5.516
C13 175.9 -177.1 268.1 -10.647 -10.572 -12.203
S14 218.9 -258.9 391.8 6.501 -13.025 9.161
H15 125.6 -211.1 -193.1 1.566 3.339 3.041
H16 -13.3 -196.1 -74.3 4.541 2.677 -0.585
H17 241.0 -23.2 -58.6 0.686 0.521 0.999
H18 -12.1 -52.1 127.4 3.652 4.032 -1.738
H19 95.8 216.5 -11.0 5.324 3.392 -1.300
H20 -15.4 225.9 117.7 -1.096 0.321 1.404
H21 36.1 175.9 -236.7 -3.118 0.431 -1.785
H22 -168.6 146.8 -389.0 0.281 0.719 -6.658
H23 -385.0 77.3 -317.2 -0.963 -1.282 2.695
H24 -412.7 33.0 -68.8 1.777 2.371 0.633
H25 -254.1 100.6 101.3 2.094 -0.792 -2.362
H26 298.3 -14.6 341.3 -0.349 -1.461 0.189
H27 98.9 -237.6 187.4 3.501 4.382 3.097
H28 306.9 -368.3 319.7 -2.811 3.033 2.547

C=C/C=C(/B(O)O)C(=O)CN:

Energy above the relaxed shape: 50 zJ

atom x y z Fx Fy Fz
C1 193.7 232.2 -201.1 -1.394 -0.659 1.377
C2 138.6 160.6 -101.4 1.895 -0.290 0.924
C3 61.2 42.8 -129.7 -2.234 -0.037 0.262
C4 -3.1 -38.4 -41.0 0.167 -0.676 -1.945
B5 -94.0 -157.6 -94.1 1.179 -0.649 2.946
O6 -138.4 -165.6 -219.9 -1.063 -1.336 -0.715
O7 -120.1 -263.0 -5.0 0.323 2.096 -1.777
C8 21.0 -22.1 101.2 0.593 0.603 4.132
O9 132.1 -3.2 150.7 -1.255 -0.264 -1.098
C10 -103.2 -22.4 196.4 2.402 1.173 0.473
N11 -74.1 -7.1 340.6 1.410 2.008 -1.359
H12 256.2 314.1 -179.8 0.986 1.334 0.181
H13 166.3 213.5 -301.9 0.029 -0.376 -1.267
H14 166.0 178.8 3.7 -0.351 0.067 -1.073
H15 37.2 29.2 -234.6 0.327 -0.133 -0.292
H16 -126.4 -90.3 -275.7 0.270 0.846 -0.378
H17 -174.4 -328.0 -49.5 -0.190 -0.420 0.007
H18 -166.1 59.1 162.1 -0.368 0.313 0.091
H19 -155.4 -112.7 179.5 -1.070 -1.550 -0.172
H20 -4.7 71.4 350.8 -1.656 -1.513 -0.298
H21 -19.4 -86.3 370.9 -0.002 -0.537 -0.021